## Bonds broken and formed (calculated, gas phase, 298.15 K, bond dissociation enthalpies in kcal/mol, machine-learned potential, ±0.5 kcal/mol)

CCC(O)C(O)COC + hydrogen bromide (Br) → CCC(O)C(O)CBr + methanol (CO); broken C-O in CCC(O)C(O)COC 87.7, Br-H in hydrogen bromide (Br) 87.2; formed C-Br in CCC(O)C(O)CBr 72.6, O-H in methanol (CO) 104.7; ΔH 174.9 - 177.3 = -2.4 kcal/mol

CCC(O)C(O)P(C)C + hydrogen sulfide (S) → CCC(O)C(O)S + CPC; broken C-P in CCC(O)C(O)P(C)C 67.0, S-H in hydrogen sulfide (S) 90.9; formed C-S in CCC(O)C(O)S 72.2, P-H in CPC 80.1; ΔH 157.9 - 152.3 = 5.6 kcal/mol

CCC(O)C(O)SC + chlorine (ClCl) → CSC(O)C(O)CCCl + hydrogen chloride (Cl); broken C-H in CCC(O)C(O)SC 101.4, Cl-Cl in chlorine (ClCl) 57.8; formed C-Cl in CSC(O)C(O)CCCl 85.0, H-Cl in hydrogen chloride (Cl) 103.0; ΔH 159.2 - 188.0 = -28.8 kcal/mol